Bond strengths (calculated, gas phase, 298.15 K, from a machine-learned potential, ±2 kJ/mol)

**O=Cc1ncc(Br)cn1**

| bond | radicals formed | bond dissociation enthalpy (kJ/mol) |
| --- | --- | --- |
| C-Br | O=Cc1nc[c]cn1 + bromine atom, [Br] | 343.3 |
| C-H | O=[C]c1ncc(Br)cn1 + hydrogen atom, [H] | 383.8 |
| C-C | formyl radical, [CH]=O + Brc1cn[c]nc1 | 384.0 |
| C-H | O=Cc1n[c]c(Br)cn1 + hydrogen atom, [H] | 451.9 |

**O=Cc1ncc(C2CC2)cn1**

| bond | radicals formed | bond dissociation enthalpy (kJ/mol) |
| --- | --- | --- |
| C-H | O=[C]c1ncc(C2CC2)cn1 + hydrogen atom, [H] | 384.2 |
| C-C | formyl radical, [CH]=O + [c]1ncc(C2CC2)cn1 | 385.9 |
| C-H | O=Cc1ncc([C]2CC2)cn1 + hydrogen atom, [H] | 406.0 |
| C-H | O=Cc1n[c]c(C2CC2)cn1 + hydrogen atom, [H] | 442.9 |
| C-H | O=Cc1ncc(C2[CH]C2)cn1 + hydrogen atom, [H] | 454.8 |
| C-C | O=Cc1nc[c]cn1 + [CH]1CC1 | 482.9 |

**O=Cc1ncc(Cl)cn1**

| bond | radicals formed | bond dissociation enthalpy (kJ/mol) |
| --- | --- | --- |
| C-H | O=[C]c1ncc(Cl)cn1 + hydrogen atom, [H] | 384.0 |
| C-C | formyl radical, [CH]=O + Clc1cn[c]nc1 | 384.6 |
| C-Cl | O=Cc1nc[c]cn1 + chlorine atom, [Cl] | 404.7 |
| C-H | O=Cc1n[c]c(Cl)cn1 + hydrogen atom, [H] | 452.1 |

**O=Cc1ncc(O)cn1**

| bond | radicals formed | bond dissociation enthalpy (kJ/mol) |
| --- | --- | --- |
| O-H | [O]c1cnc(C=O)nc1 + hydrogen atom, [H] | 378.4 |
| C-H | O=[C]c1ncc(O)cn1 + hydrogen atom, [H] | 388.2 |
| C-C | formyl radical, [CH]=O + Oc1cn[c]nc1 | 389.7 |
| C-H | O=Cc1n[c]c(O)cn1 + hydrogen atom, [H] | 440.9 |
| C-O | O=Cc1nc[c]cn1 + hydroxyl radical, [OH] | 470.2 |

**O=Cc1ncc([N+](=O)[O-])cn1**

| bond | radicals formed | bond dissociation enthalpy (kJ/mol) |
| --- | --- | --- |
| C-N | O=Cc1nc[c]cn1 + O=[N+][O-] | 291.2 |
| C-H | O=[C]c1ncc([N+](=O)[O-])cn1 + hydrogen atom, [H] | 379.7 |
| C-C | formyl radical, [CH]=O + O=[N+]([O-])c1cn[c]nc1 | 381.1 |
| C-H | O=Cc1n[c]c([N+](=O)[O-])cn1 + hydrogen atom, [H] | 457.0 |

**O=[N+]([O-])c1cnc(-c2ccccc2)nc1**

| bond | radicals formed | bond dissociation enthalpy (kJ/mol) |
| --- | --- | --- |
| C-N | O=[N+][O-] + [c]1cnc(-c2ccccc2)nc1 | 301.3 |
| C-H | O=[N+]([O-])c1[c]nc(-c2ccccc2)nc1 + hydrogen atom, [H] | 452.7 |
| C-H | O=[N+]([O-])c1cnc(-c2cc[c]cc2)nc1 + hydrogen atom, [H] | 472.4 |
| C-H | O=[N+]([O-])c1cnc(-c2c[c]ccc2)nc1 + hydrogen atom, [H] | 472.8 |
| C-H | O=[N+]([O-])c1cnc(-c2[c]cccc2)nc1 + hydrogen atom, [H] | 477.1 |
| C-C | O=[N+]([O-])c1cn[c]nc1 + phenyl radical, [c]1ccccc1 | 500.9 |